Calculated enthalpies of homolysis (gas phase, 298.15 K, some bonds left out, ±0.5 kcal/mol)

**CC(=O)NC(O)C(C)=O**

{"bond": "N-H", "radicals_formed": "CC(=O)[N]C(O)C(C)=O + [H]", "enthalpy_of_homolysis_kcal_per_mol": 111.9}
{"bond": "O-H", "radicals_formed": "CC(=O)NC([O])C(C)=O + [H]", "enthalpy_of_homolysis_kcal_per_mol": 106.3}
{"bond": "C-H", "radicals_formed": "[CH2]C(=O)NC(O)C(C)=O + [H]", "enthalpy_of_homolysis_kcal_per_mol": 100.3}
{"bond": "C-N", "radicals_formed": "C[C]=O + CC(=O)C([NH])O", "enthalpy_of_homolysis_kcal_per_mol": 96.8}
{"bond": "C-H", "radicals_formed": "[CH2]C(=O)C(O)NC(C)=O + [H]", "enthalpy_of_homolysis_kcal_per_mol": 96.1}
{"bond": "C-C", "radicals_formed": "[CH3] + CC(=O)C(O)N[C]=O", "enthalpy_of_homolysis_kcal_per_mol": 91.0}
{"bond": "C-C", "radicals_formed": "CC(=O)NC(O)[C]=O + [CH3]", "enthalpy_of_homolysis_kcal_per_mol": 90.0}
{"bond": "C-N", "radicals_formed": "CC([NH])=O + CC(=O)[CH]O", "enthalpy_of_homolysis_kcal_per_mol": 82.0}
{"bond": "C-O", "radicals_formed": "CC(=O)[CH]NC(C)=O + [OH]", "enthalpy_of_homolysis_kcal_per_mol": 81.4}
{"bond": "C-C", "radicals_formed": "CC(=O)N[CH]O + C[C]=O", "enthalpy_of_homolysis_kcal_per_mol": 78.8}
{"bond": "C-H", "radicals_formed": "CC(=O)N[C](O)C(C)=O + [H]", "enthalpy_of_homolysis_kcal_per_mol": 75.6}

**CC(=O)OC(O)C(C)=O**

{"bond": "O-H", "radicals_formed": "CC(=O)OC([O])C(C)=O + [H]", "enthalpy_of_homolysis_kcal_per_mol": 104.1}
{"bond": "C-H", "radicals_formed": "[CH2]C(=O)OC(O)C(C)=O + [H]", "enthalpy_of_homolysis_kcal_per_mol": 98.6}
{"bond": "C-H", "radicals_formed": "[CH2]C(=O)C(O)OC(C)=O + [H]", "enthalpy_of_homolysis_kcal_per_mol": 96.1}
{"bond": "C-C", "radicals_formed": "[CH3] + CC(=O)C(O)O[C]=O", "enthalpy_of_homolysis_kcal_per_mol": 94.0}
{"bond": "C-O", "radicals_formed": "CC(=O)[CH]OC(C)=O + [OH]", "enthalpy_of_homolysis_kcal_per_mol": 90.6}
{"bond": "C-C", "radicals_formed": "CC(=O)OC(O)[C]=O + [CH3]", "enthalpy_of_homolysis_kcal_per_mol": 87.2}
{"bond": "C-H", "radicals_formed": "CC(=O)O[C](O)C(C)=O + [H]", "enthalpy_of_homolysis_kcal_per_mol": 84.6}
{"bond": "C-C", "radicals_formed": "CC(=O)O[CH]O + C[C]=O", "enthalpy_of_homolysis_kcal_per_mol": 80.0}
{"bond": "C-O", "radicals_formed": "CC([O])=O + CC(=O)[CH]O", "enthalpy_of_homolysis_kcal_per_mol": 73.1}